Reaction enthalpies from bond strengths (computed, isolated molecules, 298.15 K, bond dissociation enthalpies in kJ/mol, ±1.8 kJ/mol)

FBCCF + O (water) -> OCCBF + F (hydrogen fluoride); broken C-F in FBCCF 471.1, O-H in O (water) 496.4; formed C-O in OCCBF 393.0, F-H in F (hydrogen fluoride) 570.3; ΔH 967.5 - 963.3 = 4.2 kJ/mol

N#CCBCCO + OO (hydrogen peroxide) -> O (water) + N#CCBC(O)CO; broken H-C in N#CCBCCO 380.3, O-O in OO (hydrogen peroxide) 209.5; formed H-O in O (water) 496.4, C-O in N#CCBC(O)CO 351.5; ΔH 589.8 - 847.9 = -258.1 kJ/mol

NBCBr + Br (hydrogen bromide) -> BrBCBr + N (ammonia); broken B-N in NBCBr 592.1, Br-H in Br (hydrogen bromide) 364.7; formed B-Br in BrBCBr 444.4, N-H in N (ammonia) 448.6; ΔH 956.8 - 893.0 = 63.8 kJ/mol